# Vibrations, calculated (isolated molecules, harmonic)

## COC(=O)[C@@]12CCC[C@H]1C[C@@H]2NC(=O)c1cc2cccnc2s1, C17H18N2O3S

Harmonic vibrations (cm^-1): 19, 21, 35, 56, 64, 95, 100, 132, 162, 175, 187, 190, 214, 226, 250, 268, 284, 316, 351, 363, 379, 410, 431, 436, 445, 468, 484, 494, 506, 571, 579, 601, 668, 689, 726, 733, 750, 764, 767, 783, 805, 808, 825, 859, 876, 886, 887, 901, 933, 946, 959, 978, 993, 1001, 1027, 1046, 1057, 1063, 1088, 1104, 1123, 1144, 1165, 1182, 1185, 1201, 1205, 1209, 1222, 1228, 1230, 1250, 1262, 1267, 1270, 1278, 1280, 1307, 1310, 1326, 1343, 1354, 1373, 1413, 1454, 1476, 1486, 1490, 1494, 1495, 1502, 1508, 1519, 1529, 1567, 1607, 1627, 1728, 1764, 3005, 3060, 3064, 3066, 3072, 3076, 3111, 3119, 3129, 3147, 3147, 3168, 3178, 3181, 3193, 3212, 3226, 3623
Zero-point energy: 206.4 kcal/mol
Entropy at 298.15 K (vibrations below 60 cm^-1 counted as 60): 612.7 J/(mol K)
Rotational constants (GHz): 0.722, 0.102, 0.099

## COC(=O)[C@@]12CCC[C@H]1C[C@H]2NC(=O)c1cc2cccnc2s1, C17H18N2O3S

Harmonic vibrations (cm^-1): 12, 24, 31, 53, 65, 101, 116, 134, 165, 176, 190, 194, 213, 223, 251, 278, 290, 304, 354, 364, 412, 417, 435, 446, 477, 495, 508, 512, 557, 572, 582, 604, 646, 689, 704, 732, 750, 764, 767, 770, 805, 817, 836, 858, 870, 884, 887, 907, 914, 943, 958, 989, 992, 1010, 1038, 1054, 1060, 1074, 1079, 1120, 1126, 1144, 1152, 1170, 1184, 1190, 1205, 1208, 1219, 1231, 1241, 1250, 1257, 1267, 1271, 1277, 1283, 1307, 1309, 1327, 1351, 1362, 1379, 1414, 1450, 1477, 1487, 1492, 1496, 1501, 1505, 1508, 1520, 1543, 1567, 1606, 1627, 1723, 1749, 2999, 3063, 3067, 3068, 3077, 3095, 3114, 3122, 3126, 3141, 3151, 3163, 3180, 3182, 3191, 3213, 3227, 3602
Zero-point energy: 206.8 kcal/mol
Entropy at 298.15 K (vibrations below 60 cm^-1 counted as 60): 608.1 J/(mol K)
Rotational constants (GHz): 0.624, 0.111, 0.099

## CCc1occc1F, C6H7FO

Harmonic vibrations (cm^-1): 54, 141, 192, 274, 294, 371, 479, 621, 630, 669, 718, 740, 788, 851, 897, 986, 1028, 1060, 1096, 1157, 1183, 1260, 1295, 1326, 1368, 1416, 1474, 1487, 1506, 1516, 1554, 1707, 3046, 3048, 3098, 3127, 3132, 3275, 3296
Zero-point energy: 74.6 kcal/mol
Entropy at 298.15 K (vibrations below 60 cm^-1 counted as 60): 357.4 J/(mol K)
Rotational constants (GHz): 3.092, 1.862, 1.248

## C=C(C)CC(=O)OC(=O)CC, C8H12O3

Harmonic vibrations (cm^-1): 20, 39, 48, 56, 77, 162, 182, 191, 222, 252, 302, 387, 419, 464, 471, 526, 604, 658, 700, 765, 791, 840, 862, 923, 941, 958, 996, 1011, 1051, 1068, 1076, 1116, 1126, 1161, 1261, 1296, 1322, 1337, 1393, 1420, 1427, 1454, 1462, 1478, 1489, 1504, 1504, 1511, 1706, 1792, 1872, 3035, 3052, 3060, 3070, 3100, 3101, 3134, 3140, 3144, 3145, 3147, 3237
Zero-point energy: 118.7 kcal/mol
Entropy at 298.15 K (vibrations below 60 cm^-1 counted as 60): 471.3 J/(mol K)
Rotational constants (GHz): 2.045, 0.574, 0.551

## CC(=O)C(=O)CCC(=O)CCl, C7H9ClO3

Harmonic vibrations (cm^-1): 18, 40, 43, 51, 102, 126, 145, 193, 243, 323, 339, 346, 407, 473, 526, 569, 594, 642, 715, 744, 812, 874, 925, 942, 988, 1028, 1059, 1082, 1142, 1201, 1212, 1248, 1282, 1288, 1388, 1403, 1416, 1441, 1453, 1464, 1467, 1473, 1761, 1771, 1775, 3056, 3060, 3069, 3086, 3104, 3114, 3128, 3172, 3174
Zero-point energy: 95.1 kcal/mol
Entropy at 298.15 K (vibrations below 60 cm^-1 counted as 60): 471.5 J/(mol K)
Rotational constants (GHz): 2.528, 0.389, 0.379

## COc1ccc(CC(O)(O)OC(F)(F)F)cc1, C10H11F3O4

Harmonic vibrations (cm^-1): 30, 35, 53, 73, 101, 114, 162, 178, 220, 259, 286, 292, 332, 355, 369, 375, 394, 404, 428, 468, 510, 527, 533, 555, 609, 624, 647, 651, 715, 745, 782, 805, 830, 843, 867, 894, 960, 969, 980, 1010, 1032, 1081, 1120, 1129, 1159, 1183, 1198, 1202, 1207, 1215, 1235, 1261, 1292, 1312, 1329, 1337, 1355, 1390, 1455, 1479, 1481, 1487, 1507, 1518, 1558, 1627, 1665, 3024, 3081, 3094, 3138, 3162, 3175, 3190, 3207, 3223, 3773, 3815
Zero-point energy: 131.1 kcal/mol
Entropy at 298.15 K (vibrations below 60 cm^-1 counted as 60): 527.4 J/(mol K)
Rotational constants (GHz): 0.867, 0.255, 0.222